Computed proton affinities (isolated molecules, 298.15 K, machine-learned potential, ±0.5 kcal/mol):

CS(=O)(=O)C1COOC1

| ion formed | atom | proton affinity (kcal/mol) |
| --- | --- | --- |
| CS(=O)(=[OH+])C1COOC1 | O | 191.2 |

CC(=O)OCBCl

| ion formed | atom | proton affinity (kcal/mol) |
| --- | --- | --- |
| CC(=[OH+])OCBCl | O | 196.7 |
| CC(=O)[OH+]CBCl | O | 181.6 |

CCCC(N)C[N+](=O)[O-]

| ion formed | atom | proton affinity (kcal/mol) |
| --- | --- | --- |
| CCCC([NH3+])C[N+](=O)[O-] | N | 216.9 |

C=CCC#CNC(C)=O

| ion formed | atom | proton affinity (kcal/mol) |
| --- | --- | --- |
| C=CCC#CNC(C)=[OH+] | O | 208.8 |

O=CC=CC(=O)O

| ion formed | atom | proton affinity (kcal/mol) |
| --- | --- | --- |
| O=CC=CC(O)=[OH+] | O | 199.0 |

CC(=N)OCC(N)=O

| ion formed | atom | proton affinity (kcal/mol) |
| --- | --- | --- |
| CC(=[NH2+])OCC(N)=O | N | 227.8 |

NC(=O)N1CCC(O)C1

| ion formed | atom | proton affinity (kcal/mol) |
| --- | --- | --- |
| NC(=[OH+])N1CCC(O)C1 | O | 221.8 |

CCS(=O)(=O)NCC#N

| ion formed | atom | proton affinity (kcal/mol) |
| --- | --- | --- |
| CCS(=O)(=[OH+])NCC#N | O | 188.2 |
| CCS(=O)(=O)NCC#[NH+] | N | 187.7 |

CC(C=O)CN

| ion formed | atom | proton affinity (kcal/mol) |
| --- | --- | --- |
| CC(C=O)C[NH3+] | N | 222.5 |

OCc1nc(O)c[nH]1

| ion formed | atom | proton affinity (kcal/mol) |
| --- | --- | --- |
| OCc1[nH]cc(O)[nH+]1 | N | 226.2 |
| OCc1nc([OH2+])c[nH]1 | O | 181.8 |

CC1(CCl)OCCO1

| ion formed | atom | proton affinity (kcal/mol) |
| --- | --- | --- |
| CC1(CCl)OCC[OH+]1 | O | 194.9 |